Electron affinities of radicals (computed, gas phase, 298.15 K, from a machine-learned potential, ±1.9 kJ/mol):

radical             anion                electron affinity (kJ/mol)
NC1CCN([O])C1       NC1CCN([O-])C1       66
CN(C)C1(C[NH])CCC1  CN(C)C1(C[NH-])CCC1  83
[NH]c1cc(CN)[nH]n1  [NH-]c1cc(CN)[nH]n1  122
C#CCC(=O)[CH]N(C)C  C#CCC(=O)[CH-]N(C)C  126
[NH]Cc1cc(N)n[nH]1  [NH-]Cc1cc(N)n[nH]1  132
C#CCOC(=O)[C](O)F   C#CCOC(=O)[C-](O)F   137
[NH]C1CCN(O)C1      [NH-]C1CCN(O)C1      151
O=CC1CCN([S])C1     O=CC1CCN([S-])C1     159
O=C[C]1CCN(S)C1     O=C[C-]1CCN(S)C1     183
O=C[CH]CCCCF        O=C[CH-]CCCCF        185
CCCN=CC[O]          CCCN=CC[O-]          201
C#C[CH]C(=O)CN(C)C  C#C[CH-]C(=O)CN(C)C  204
[CH2]C(=O)NC=CC=N   [CH2-]C(=O)NC=CC=N   205
C=COC(=O)[CH]C#CC   C=COC(=O)[CH-]C#CC   207
NCC1=CC(N)=N[N]1    NCc1cc(N)n[n-]1      222
CC(=O)[N]C=CC=N     CC(=O)[N-]C=CC=N     277
[C]#CCC(=O)CN(C)C   [C-]#CCC(=O)CN(C)C   314
C#CCOC(=O)C([O])F   C#CCOC(=O)C([O-])F   336
[C]#CCOC(=O)C(O)F   [C-]#CCOC(=O)C(O)F   366